Bonds broken and formed, computed (isolated molecules, 298.15 K, bond dissociation enthalpies in kJ/mol, from a machine-learned potential, ±2 kJ/mol)

CN(CC(N)=O)C(=O)CC(N)=O + S -> NC(=O)CS + CNC(=O)CC(N)=O
Broken: C-N in CN(CC(N)=O)C(=O)CC(N)=O 372.3, S-H in S 380.5
Formed: C-S in NC(=O)CS 299.2, N-H in CNC(=O)CC(N)=O 456.5
ΔH = 752.8 - 755.7 = -2.9 kJ/mol

C=Cc1ccc(S(C)(=O)=O)cc1Cl + N -> NCl + C=Cc1ccc(S(C)(=O)=O)cc1
Broken: Cl-C in C=Cc1ccc(S(C)(=O)=O)cc1Cl 398.3, N-H in N 448.6
Formed: Cl-N in NCl 256.4, C-H in C=Cc1ccc(S(C)(=O)=O)cc1 470.9
ΔH = 846.9 - 727.3 = 119.6 kJ/mol